## Geometry and vibrations of CC(=O)O/C=C(\C#N)C1CC1, C8H9NO2 (computed, gas phase, Å, at the energy minimum)

20
CC(=O)O/C=C(\C#N)C1CC1
C -2.8592 2.5816 -0.6354
C -1.6017 1.8756 -1.0227
O -0.8784 2.1399 -1.9388
O -1.3655 0.8356 -0.1560
C -0.2469 0.0884 -0.3835
C 0.0539 -0.9352 0.4233
C -0.8127 -1.2601 1.5181
N -1.4892 -1.5550 2.4111
C 1.2650 -1.7754 0.2393
C 2.5128 -1.1953 -0.3593
C 2.4705 -1.5271 1.1058
H -2.7688 2.9496 0.3843
H -3.0356 3.4021 -1.3204
H -3.6906 1.8805 -0.6592
H 0.3531 0.3760 -1.2323
H 1.0580 -2.8124 0.0121
H 3.0920 -1.8312 -1.0100
H 2.5102 -0.1510 -0.6304
H 2.4116 -0.7012 1.7985
H 3.0214 -2.3855 1.4557

Frequencies (harmonic, cm-1): 35, 57, 73, 87, 90, 135, 177, 242, 318, 333, 386, 414, 498, 575, 595, 638, 646, 769, 802, 842, 899, 915, 937, 953, 1015, 1059, 1072, 1079, 1089, 1134, 1189, 1200, 1203, 1243, 1251, 1338, 1412, 1420, 1474, 1479, 1485, 1516, 1706, 1831, 2274, 3069, 3144, 3152, 3158, 3164, 3188, 3238, 3241, 3253
Zero-point energy: 409.7 kJ/mol
Entropy at 298.15 K (vibrations below 60 cm^-1 counted as 60): 451.1 J/(mol K)
Rotational constants (GHz): 1.788, 0.650, 0.494